Distorted molecules, computed forces (eV/Å, ±0.009) and positions (Å). Atoms in the order of the SMILES, hydrogens last

# CC#C[C@H]1C=C1[N+](=O)[O-]

Energy above the relaxed shape: 0.741 eV

atom Fx Fy Fz x y z
C1 -1.594 1.352 -1.332 -1.972 2.338 0.196
C2 -1.402 3.290 0.080 -1.308 1.072 0.239
C3 2.852 -5.613 1.137 -0.665 0.100 0.319
C4 -3.307 2.445 2.445 0.106 -1.207 0.515
C5 -1.154 -1.582 -2.576 0.385 -2.009 -0.675
C6 3.796 -0.210 0.416 1.313 -1.296 -0.222
N7 -2.135 -1.104 -1.965 2.728 -0.991 -0.238
O8 0.166 0.997 1.475 3.365 -1.553 -1.149
O9 1.780 0.658 0.568 3.026 -0.180 0.595
H10 0.184 -0.405 -0.562 -2.237 2.750 1.189
H11 -0.350 -0.817 0.618 -1.398 3.120 -0.370
H12 0.884 0.484 0.863 -2.923 2.178 -0.406
H13 0.490 0.914 -1.056 -0.119 -1.756 1.480
H14 -0.211 -0.410 -0.110 -0.024 -2.576 -1.474

# C=C(C)CC(=O)/C=C(\O)C(C)=O

Energy above the relaxed shape: 1.647 eV

atom Fx Fy Fz x y z
C1 -1.143 2.788 3.403 3.150 0.393 0.155
C2 -0.549 -3.434 -0.473 2.270 0.329 1.173
C3 -1.850 -0.192 -0.270 1.938 1.329 2.192
C4 2.507 2.285 -1.953 1.429 -1.086 1.327
C5 -3.638 -1.309 2.889 0.059 -0.777 0.905
O6 2.554 0.819 -3.958 -0.879 -0.841 1.865
C7 -5.560 -0.427 5.406 -0.260 -0.562 -0.519
C8 3.745 0.956 -1.712 -1.632 -0.456 -0.830
O9 -0.472 -0.462 1.229 -2.613 -0.334 -0.009
C10 1.274 0.150 -4.559 -1.979 -0.180 -2.228
C11 0.457 0.205 1.574 -3.414 0.058 -2.617
O12 -1.606 -0.278 2.902 -1.116 -0.130 -3.157
H13 0.422 0.335 -0.540 3.728 1.293 0.139
H14 0.491 -2.269 -1.998 3.321 -0.361 -0.491
H15 0.368 0.037 -0.157 0.853 1.543 2.134
H16 0.891 1.410 -0.062 2.442 2.228 2.022
H17 0.554 -0.416 0.503 2.033 1.004 3.208
H18 -0.537 -0.059 0.840 1.591 -1.502 2.293
H19 -0.335 0.070 0.111 1.926 -1.743 0.599
H20 3.371 0.163 -3.653 0.485 -0.519 -1.145
H21 -0.373 -0.122 1.224 -2.135 -0.469 0.849
H22 0.069 0.166 -0.588 -3.521 0.109 -3.675
H23 -0.481 -0.377 0.128 -4.004 -0.738 -2.203
H24 -0.159 -0.039 -0.286 -3.737 0.968 -2.102

# N#Cc1ccc(/C=C/C=C/C=C/C2CC2)cc1

Energy above the relaxed shape: 2.583 eV

atom Fx Fy Fz x y z
N1 0.034 0.104 0.014 1.580 8.360 0.696
C2 -0.042 -0.112 -0.013 1.240 7.267 0.523
C3 0.011 -0.022 -0.005 0.819 5.914 0.312
C4 0.025 0.005 0.017 -0.423 5.648 -0.264
C5 -0.023 -0.029 -0.008 -0.819 4.334 -0.463
C6 0.092 -0.098 0.033 0.004 3.262 -0.098
C7 -0.339 -0.409 -0.152 -0.470 1.901 -0.337
C8 3.418 3.847 1.575 0.202 0.762 -0.074
C9 -12.186 2.673 -5.213 -0.034 -0.533 -0.209
C10 5.210 -6.608 2.094 0.337 -1.692 -0.075
C11 -0.385 0.182 -0.157 -0.186 -3.012 -0.341
C12 0.081 0.106 0.042 0.492 -4.140 -0.075
C13 -0.037 0.040 -0.014 -0.001 -5.516 -0.291
C14 -0.028 0.005 0.005 -1.456 -5.811 -0.497
C15 -0.007 -0.004 -0.006 -0.800 -6.199 0.797
C16 0.046 0.001 0.010 1.248 3.549 0.480
C17 -0.021 0.049 0.007 1.655 4.854 0.683
H18 -0.005 -0.006 -0.004 -1.067 6.466 -0.550
H19 -0.020 -0.009 -0.010 -1.782 4.131 -0.909
H20 -0.028 -0.089 -0.018 -1.461 1.821 -0.769
H21 0.545 1.112 0.265 1.197 0.800 0.355
H22 2.929 0.237 1.271 -1.327 -0.607 -0.770
H23 0.747 -1.067 0.301 1.331 -1.630 0.358
H24 -0.026 0.081 -0.011 -1.175 -3.069 -0.783
H25 -0.015 0.008 -0.010 1.488 -4.054 0.350
H26 0.021 0.010 -0.005 0.690 -6.164 -0.813
H27 0.013 -0.010 -0.001 -2.152 -4.987 -0.471
H28 0.007 0.002 0.004 -1.713 -6.597 -1.191
H29 -0.004 0.005 0.005 -1.037 -5.607 1.668
H30 0.009 0.017 0.000 -0.609 -7.245 0.984
H31 -0.014 -0.015 -0.004 1.908 2.747 0.775
H32 -0.008 -0.005 -0.009 2.615 5.066 1.131